One bond to hydrogen stretched or pressed, computed positions (Å) and forces (eV/Å, ±0.009). Atoms in the order of the SMILES, hydrogens last

molecule                          bond     relaxed length (Å)  length (Å)  force on H, away from its neighbour (eV/Å)  energy above the relaxed shape (eV)
O=N[C@@H](CF)Cc1ccc(C(F)(F)F)cc1  C9–H23   1.081               0.995       3.930                                       0.156
C=C(CO/C=C/C(=O)O)OC              C1–H12   1.078               0.991       3.981                                       0.158
FC(F)(F)O/C=C\C=C\C1CCC1          C10–H18  1.091               0.961       6.251                                       0.358

O=N[C@@H](CF)Cc1ccc(C(F)(F)F)cc1:

Positions:
O1 1.421 1.159 -2.770
N2 0.722 0.196 -2.981
C3 1.138 -1.027 -2.243
C4 2.369 -0.818 -1.387
F5 2.664 -2.027 -0.769
C6 -0.086 -1.536 -1.469
C7 -0.470 -0.648 -0.317
C8 -1.275 0.473 -0.518
C9 -1.610 1.305 0.542
C10 -1.140 1.018 1.818
C11 -1.465 1.934 2.959
F12 -0.534 2.888 3.109
F13 -2.634 2.558 2.782
F14 -1.534 1.278 4.123
C15 -0.334 -0.094 2.035
C16 -0.002 -0.920 0.969
H17 1.351 -1.750 -3.035
H18 3.227 -0.525 -1.985
H19 2.196 -0.073 -0.614
H20 0.144 -2.536 -1.109
H21 -0.914 -1.617 -2.174
H22 -1.645 0.694 -1.510
H23 -2.190 2.099 0.393
H24 0.025 -0.316 3.029
H25 0.625 -1.785 1.135

Forces:
O1 0.002 0.009 -0.001
N2 0.007 -0.008 0.010
C3 0.007 -0.017 -0.023
C4 -0.020 -0.024 -0.027
F5 0.007 -0.006 0.010
C6 0.002 0.003 -0.010
C7 -0.009 0.018 -0.027
C8 0.066 -0.081 0.040
C9 2.189 -2.997 0.572
C10 0.075 -0.098 0.005
C11 -0.007 -0.007 0.013
F12 0.011 0.007 -0.008
F13 -0.012 0.011 -0.019
F14 0.001 -0.005 0.002
C15 0.002 0.010 -0.008
C16 -0.024 0.026 0.022
H17 -0.005 0.014 0.008
H18 0.005 0.012 -0.004
H19 0.001 0.015 0.022
H20 0.000 -0.003 0.002
H21 0.000 -0.001 0.006
H22 -0.010 0.007 -0.001
H23 -2.297 3.133 -0.596
H24 -0.001 -0.006 0.007
H25 0.011 -0.012 0.002

C=C(CO/C=C/C(=O)O)OC:

Positions:
C1 0.740 -1.207 -1.309
C2 0.923 -1.091 0.006
C3 1.567 0.089 0.679
O4 1.663 1.233 -0.153
C5 0.552 1.965 -0.314
C6 -0.674 1.718 0.167
C7 -1.730 2.686 -0.134
O8 -1.615 3.707 -0.768
O9 -2.915 2.300 0.396
O10 0.594 -1.998 0.959
C11 0.031 -3.212 0.493
H12 0.318 -2.001 -1.725
H13 1.056 -0.398 -1.948
H14 2.591 -0.158 0.952
H15 1.019 0.327 1.592
H16 0.736 2.847 -0.911
H17 -0.934 0.841 0.738
H18 -3.545 2.988 0.150
H19 -0.160 -3.814 1.374
H20 -0.904 -3.024 -0.038
H21 0.725 -3.730 -0.169

Forces:
C1 1.628 3.055 1.633
C2 0.044 0.087 -0.006
C3 -0.005 -0.005 0.033
O4 -0.014 0.019 -0.022
C5 0.011 -0.011 -0.003
C6 0.006 -0.007 0.008
C7 -0.008 0.000 0.008
O8 0.000 -0.011 0.003
O9 0.023 -0.009 0.000
O10 -0.004 -0.004 -0.021
C11 -0.008 0.040 -0.009
H12 -1.693 -3.199 -1.659
H13 0.018 0.035 0.050
H14 0.001 -0.005 0.005
H15 -0.003 0.004 0.003
H16 0.003 -0.005 0.007
H17 0.001 0.015 -0.010
H18 -0.015 0.016 -0.004
H19 -0.005 -0.009 -0.009
H20 0.014 -0.004 0.008
H21 0.010 -0.004 -0.012

FC(F)(F)O/C=C\C=C\C1CCC1:

Positions:
F1 -4.952 0.011 1.895
C2 -4.733 0.041 0.596
F3 -5.201 1.192 0.110
F4 -5.439 -0.936 0.022
O5 -3.411 -0.098 0.393
C6 -3.002 -0.086 -0.934
C7 -1.702 -0.064 -1.226
C8 -0.631 -0.033 -0.248
C9 0.666 -0.011 -0.588
C10 1.791 0.010 0.377
C11 2.911 -1.054 0.241
C12 3.932 0.028 0.647
C13 2.897 1.087 0.217
H14 -3.791 -0.114 -1.670
H15 -1.444 -0.072 -2.276
H16 -0.910 -0.031 0.798
H17 0.935 -0.014 -1.642
H18 1.456 0.019 1.278
H19 3.036 -1.339 -0.804
H20 2.828 -1.954 0.847
H21 4.900 0.027 0.151
H22 4.086 0.040 1.724
H23 3.019 1.349 -0.835
H24 2.803 1.997 0.803

Forces:
F1 0.002 -0.003 -0.009
C2 0.009 0.010 -0.006
F3 0.000 -0.005 0.003
F4 0.005 0.000 0.003
O5 -0.012 0.000 0.018
C6 -0.048 -0.007 -0.026
C7 0.023 0.009 0.035
C8 0.027 -0.003 -0.015
C9 0.051 -0.015 -0.117
C10 2.061 -0.030 -5.600
C11 0.024 -0.027 -0.113
C12 0.021 -0.008 0.005
C13 0.020 -0.013 -0.117
H14 0.009 0.005 0.008
H15 0.007 0.001 -0.009
H16 -0.012 0.002 0.011
H17 -0.025 -0.001 -0.015
H18 -2.166 0.052 5.864
H19 0.014 -0.005 0.019
H20 -0.004 0.008 0.013
H21 -0.006 0.004 0.004
H22 -0.003 0.003 0.002
H23 0.011 0.010 0.021
H24 -0.008 0.016 0.019